Calculated bond strengths (gas phase, 298.15 K, from a machine-learned potential, ±0.02 eV)

C=CC(N)O

bond: radicals formed; bond dissociation enthalpy (eV)
C-H: [CH]=CC(N)O + hydrogen atom, [H]; 4.845
C-H: C=[C]C(N)O + hydrogen atom, [H]; 4.769
O-H: C=CC(N)[O] + hydrogen atom, [H]; 4.605
N-H: C=CC([NH])O + hydrogen atom, [H]; 4.430
C-C: vinyl radical, [CH]=C + N[CH]O; 4.192
C-H: C=C[C](N)O + hydrogen atom, [H]; 3.425
C-O: C=C[CH]N + hydroxyl radical, [OH]; 3.408
C-N: C=C[CH]O + amino radical, [NH2]; 3.150

O=C(O)COc1nnsc1Cl

O-H: [O]C(=O)COc1nnsc1Cl + hydrogen atom, [H]; 4.849
C-O: O=[C]COc1nnsc1Cl + hydroxyl radical, [OH]; 4.733
C-O: [O]CC(=O)O + Clc1[c]nns1; 4.657
C-Cl: O=C(O)COc1[c]snn1 + chlorine atom, [Cl]; 4.233
C-H: O=C(O)[CH]Oc1nnsc1Cl + hydrogen atom, [H]; 4.009
C-C: O=[C]O + [CH2]Oc1nnsc1Cl; 3.880
C-O: [CH2]C(=O)O + [O]c1nnsc1Cl; 2.496

CC(=O)C(CF)CCN(C)C

C-F: [CH2]C(CCN(C)C)C(C)=O + fluorine atom, [F]; 4.906
C-H: CC(=O)C([CH]F)CCN(C)C + hydrogen atom, [H]; 4.386
C-H: CC(=O)C([CH]CN(C)C)CF + hydrogen atom, [H]; 4.331
C-H: [CH2]C(=O)C(CF)CCN(C)C + hydrogen atom, [H]; 4.219
C-H: [CH2]N(C)CCC(CF)C(C)=O + hydrogen atom, [H]; 4.091
C-H: CC(=O)C(CF)C[CH]N(C)C + hydrogen atom, [H]; 4.030
C-H: CC(=O)[C](CF)CCN(C)C + hydrogen atom, [H]; 4.003
C-C: methyl radical, [CH3] + CN(C)CCC([C]=O)CF; 3.760
C-C: CC(=O)[CH]CCN(C)C + [CH2]F; 3.680
C-C: CC(=O)[CH]CF + [CH2]CN(C)C; 3.669
C-C: acetyl radical, C[C]=O + CN(C)CC[CH]CF; 3.663
C-C: [CH2]C(CF)C(C)=O + [CH2]N(C)C; 3.636
C-N: [CH2]CC(CF)C(C)=O + C[N]C; 3.563
C-N: C[N]CCC(CF)C(C)=O + methyl radical, [CH3]; 3.449